Isomers (computed, isolated molecules, 298.15 K)

C4H9NO (±1.2 kJ/mol)

isomer: enthalpy above the lowest of these (kJ/mol)
CN1CCCO1: 263
COCN1CC1: 256
COC[C@@H]1CN1: 243
CN(C)[C@@H]1CO1: 237
CO[C@@H]1C[C@H]1N: 223
OCCN1CC1: 219
CO[C@@H]1N[C@@H]1C: 218
OCC[C@@H]1CN1: 191
C[C@@H]1O[C@H]1CN: 181
N[C@@H]1C[C@@H]1CO: 174
N=CCCCO: 124
CC(C)C(N)=O: 0

C12H24N2O (±1 kJ/mol)

CCO[C@@H]1CC[C@@H]2CCNC[C@]21N(C)C: 31
CCO[C@@H]1CC[C@H]2CCNC[C@@]21N(C)C: 31
CCO[C@@H]1CC[C@@H]2CCNC[C@@]21N(C)C: 7
CCO[C@@H]1CC[C@H]2CCNC[C@]21N(C)C: 0

C9H13ClO2Si (±2 kJ/mol)

[SiH3]COCOCc1ccc(Cl)cc1: 186
O[C@@H]([SiH3])[C@@H](O)Cc1ccc(Cl)cc1: 116
COCCO[SiH2]c1ccc(Cl)cc1: 36
COc1ccc([SiH2]OCCCl)cc1: 26
OCC[SiH2]OCc1ccc(Cl)cc1: 0

C5H4F3NO2 (±0.9 kJ/mol)

O=C/C=N\C(=O)CC(F)(F)F: 7
O=C/C=N/C(=O)CC(F)(F)F: 0